Calculated electron affinities of radicals (isolated molecules, 298.15 K, ±0.5 kcal/mol)

radical: anion; electron affinity (kcal/mol)
[NH]C(=O)c1cccc(-c2ccccc2)n1: [NH-]C(=O)c1cccc(-c2ccccc2)n1; 70.0
[NH]C(=O)c1cccc(Br)n1: [NH-]C(=O)c1cccc(Br)n1; 73.7
[NH]C(=O)c1cccc(C(=O)O)n1: [NH-]C(=O)c1cccc(C(=O)O)n1; 82.2
NC(=O)c1cccc(C([O])=O)n1: NC(=O)c1cccc(C(=O)[O-])n1; 90.0